# Molecules in contact (calculated, gas phase, best geometry found, against the relaxed molecules far apart, ±0.1 kcal/mol)

| pair | binding energy (kcal/mol) |
| --- | --- |
| CC[C@@H](Br)SC with methane, C | 1.7 |